**Computed bonds broken and formed (isolated molecules, 298.15 K, bond dissociation enthalpies in kJ/mol, from a machine-learned potential, ±2 kJ/mol)**

O=[N+]([O-])c1sc(S)nc1C(F)F + Br → O=[N+]([O-])c1sc(S)nc1Br + FCF
Broken: C-C in O=[N+]([O-])c1sc(S)nc1C(F)F 442.1, Br-H in Br 364.7
Formed: C-Br in O=[N+]([O-])c1sc(S)nc1Br 338.4, C-H in FCF 425.1
ΔH = 806.8 - 763.5 = 43.3 kJ/mol

CC(=C=O)C1CO1 + C → CC1CO1 + CC=C=O
Broken: C-C in CC(=C=O)C1CO1 400.2, C-H in C 438.0
Formed: C-C in CC1CO1 404.7, C-H in CC=C=O 421.3
ΔH = 838.2 - 826.0 = 12.2 kJ/mol

COc1ccc(CC(=O)C2CC2)cc1 + Cl → O=C(Cc1ccc(OCCl)cc1)C1CC1 + [H][H]
Broken: C-H in COc1ccc(CC(=O)C2CC2)cc1 408.3, Cl-H in Cl 431.1
Formed: C-Cl in O=C(Cc1ccc(OCCl)cc1)C1CC1 345.3, H-H in [H][H] 435.4
ΔH = 839.4 - 780.7 = 58.7 kJ/mol